Calculated bond strengths of CC(=O)Oc1nc(C(N)=O)co1 (isolated molecules, 298.15 K, ±0.02 eV)

| bond | radicals formed | bond dissociation enthalpy (eV) |
| --- | --- | --- |
| C-O | acetyl radical (C[C]=O) + NC(=O)c1coc([O])n1 | 2.726 |
| C-C | methyl radical ([CH3]) + NC(=O)c1coc(O[C]=O)n1 | 4.156 |
| C-H | [CH2]C(=O)Oc1nc(C(N)=O)co1 + hydrogen atom ([H]) | 4.282 |
| C-N | CC(=O)Oc1nc([C]=O)co1 + amino radical ([NH2]) | 4.490 |
| C-O | CC([O])=O + NC(=O)c1co[c]n1 | 4.604 |
| C-C | CC(=O)Oc1n[c]co1 + N[C]=O | 4.791 |
| N-H | CC(=O)Oc1nc(C([NH])=O)co1 + hydrogen atom ([H]) | 5.025 |
| C-H | CC(=O)Oc1nc(C(N)=O)[c]o1 + hydrogen atom ([H]) | 5.346 |